Computed enthalpies of isomers (gas phase, 298.15 K)

**C11H21Br (±0.2 kcal/mol)**

isomer,relative enthalpy (kcal/mol)
CC(C)[C@H]1CC(Br)C[C@@H]1C(C)C,0.0
CC(C)[C@@H]1C[C@@H](Br)C[C@@H]1C(C)C,3.2
CC(C)[C@@H]1C[C@H](Br)C[C@@H]1C(C)C,3.3

**C14H21N7OS (±0.3 kcal/mol)**

isomer,relative enthalpy (kcal/mol)
CN(C)CN/C(=C/[C@]12CCN[C@H]1[C@@H](C#N)CCO2)c1nnns1,0.0
CN(C)CN/C(=C/[C@]12CCN[C@H]1[C@H](C#N)CCO2)c1nnns1,0.3
CN(C)CN/C(=C/[C@]12CCN[C@@H]1[C@H](C#N)CCO2)c1nnns1,0.9
CN(C)CN/C(=C/[C@]12CCN[C@@H]1[C@@H](C#N)CCO2)c1nnns1,1.4

**C7H14BrClN2O2S (±0.2 kcal/mol)**

isomer,relative enthalpy (kcal/mol)
C[C@H]1NC[C@H](Br)[C@@H](Cl)C[C@@H]1S(N)(=O)=O,0.0
C[C@H]1NC[C@@H](Br)[C@H](Cl)C[C@H]1S(N)(=O)=O,0.3
C[C@H]1NC[C@H](Br)[C@@H](Cl)C[C@H]1S(N)(=O)=O,1.3
C[C@H]1NC[C@H](Br)[C@H](Cl)C[C@H]1S(N)(=O)=O,2.7

**C9H14O3S (±0.2 kcal/mol)**

isomer,relative enthalpy (kcal/mol)
OCCC[C@H](O)[C@@H](O)c1cccs1,0.0
OCCC[C@H](O)[C@H](O)c1cccs1,0.3

**C12H20ClFN8OS (±0.3 kcal/mol)**

isomer,relative enthalpy (kcal/mol)
CCO[C@](N)(c1ncc(Cl)[nH]1)[C@@H](CNCn1ncnn1)[C@@H](F)SC,0.0
CCO[C@](N)(c1ncc(Cl)[nH]1)[C@H](CNCn1ncnn1)[C@H](F)SC,0.5
CCO[C@](N)(c1ncc(Cl)[nH]1)[C@H](CNCn1ncnn1)[C@@H](F)SC,2.1
CCO[C@](N)(c1ncc(Cl)[nH]1)[C@@H](CNCn1ncnn1)[C@H](F)SC,2.1

**C16H16O2 (±0.3 kcal/mol)**

isomer,relative enthalpy (kcal/mol)
COc1ccc(/C=C/[C@H]2C[C@H]2c2ccco2)cc1,0.0
COc1ccc(/C=C\[C@H]2C[C@@H]2c2ccco2)cc1,0.5
COc1ccc(/C=C/[C@H]2C[C@@H]2c2ccco2)cc1,0.9
COc1ccc(/C=C\[C@H]2C[C@H]2c2ccco2)cc1,1.7

**C10H12O2 (±0.2 kcal/mol)**

isomer,relative enthalpy (kcal/mol)
C=C[C@H](C=O)OC/C=C\C#CC,0.0
C=C[C@H](C=O)OC/C=C/C#CC,0.7

**C12H12N8O2S2 (±1 kcal/mol)**

isomer,relative enthalpy (kcal/mol)
NC(=O)n1cnc(S[C@H](S)c2nn[nH]n2)c1OCc1cccnc1,0.0
C=Cc1cc(S(=O)(=O)Nc2ncn[nH]2)sc1CNc1nccnn1,19.9